Calculated vibrations (isolated molecules, harmonic)

CSCS[C@@H](Cc1cc2occ([Si](C)(C)C)c2nn1)c1nnsn1, C14H19N5OS3Si:

Harmonic vibrations (cm^-1): 20, 23, 25, 33, 37, 42, 61, 72, 74, 88, 112, 139, 152, 154, 157, 171, 174, 181, 187, 192, 196, 218, 228, 236, 271, 290, 322, 335, 353, 355, 392, 420, 485, 515, 544, 559, 608, 619, 630, 647, 652, 674, 684, 699, 708, 712, 725, 756, 768, 768, 772, 776, 797, 809, 824, 831, 848, 851, 866, 869, 872, 874, 896, 958, 977, 982, 992, 1007, 1030, 1080, 1086, 1146, 1153, 1168, 1184, 1193, 1230, 1233, 1272, 1287, 1289, 1292, 1295, 1315, 1320, 1345, 1351, 1365, 1422, 1433, 1456, 1461, 1463, 1463, 1465, 1469, 1472, 1480, 1483, 1488, 1493, 1573, 1584, 1659, 3024, 3027, 3028, 3040, 3056, 3061, 3069, 3110, 3111, 3111, 3112, 3113, 3115, 3118, 3122, 3131, 3145, 3213, 3268
Zero-point energy: 8.724 eV
Entropy at 298.15 K (vibrations below 60 cm^-1 counted as 60): 739.9 J/(mol K)
Rotational constants (GHz): 0.405, 0.085, 0.080

CSCS[C@@H]1CC[C@@H]2CCC[C@@H]([Si](C)(C)C)[C@H]2CC1, C16H32S2Si:

Harmonic vibrations (cm^-1): 25, 29, 44, 53, 63, 88, 100, 128, 150, 154, 160, 169, 182, 187, 208, 217, 220, 226, 236, 245, 259, 278, 280, 294, 314, 335, 346, 374, 394, 429, 454, 501, 529, 560, 582, 630, 659, 669, 677, 690, 694, 696, 733, 761, 769, 771, 786, 824, 841, 854, 860, 860, 871, 876, 885, 894, 954, 966, 979, 987, 992, 998, 1026, 1048, 1074, 1076, 1087, 1110, 1112, 1134, 1144, 1157, 1175, 1188, 1195, 1222, 1229, 1243, 1260, 1264, 1285, 1286, 1290, 1293, 1298, 1308, 1325, 1339, 1350, 1352, 1360, 1366, 1373, 1381, 1385, 1390, 1396, 1401, 1411, 1438, 1458, 1461, 1462, 1471, 1471, 1472, 1479, 1485, 1488, 1494, 1494, 1496, 1502, 1505, 1507, 2943, 2968, 3001, 3003, 3015, 3015, 3018, 3022, 3023, 3023, 3025, 3025, 3030, 3043, 3048, 3057, 3059, 3059, 3066, 3068, 3070, 3076, 3077, 3100, 3102, 3105, 3109, 3115, 3117, 3123, 3133, 3150
Zero-point energy: 12.324 eV
Entropy at 298.15 K (vibrations below 60 cm^-1 counted as 60): 668.9 J/(mol K)
Rotational constants (GHz): 0.548, 0.133, 0.119

CSCS[C@@H]1CC[C@@H]2CCC[C@H]([Si](C)(C)C)[C@@H]2CC1, C16H32S2Si:

Harmonic vibrations (cm^-1): 26, 28, 38, 51, 55, 81, 105, 128, 135, 141, 147, 160, 164, 172, 177, 193, 198, 214, 231, 240, 275, 288, 299, 311, 312, 318, 338, 376, 399, 416, 456, 508, 536, 561, 605, 627, 670, 675, 694, 698, 709, 720, 737, 756, 765, 774, 777, 823, 828, 832, 856, 857, 859, 874, 896, 915, 937, 949, 971, 980, 987, 991, 993, 1034, 1052, 1069, 1090, 1106, 1114, 1126, 1152, 1170, 1180, 1183, 1205, 1226, 1231, 1242, 1259, 1271, 1284, 1285, 1287, 1294, 1297, 1318, 1329, 1334, 1351, 1353, 1355, 1371, 1379, 1381, 1383, 1394, 1396, 1408, 1415, 1436, 1458, 1460, 1460, 1470, 1471, 1472, 1476, 1484, 1487, 1489, 1492, 1494, 1500, 1502, 1506, 2948, 2988, 3009, 3010, 3010, 3015, 3019, 3024, 3024, 3025, 3026, 3027, 3042, 3042, 3052, 3053, 3055, 3056, 3064, 3066, 3070, 3071, 3085, 3103, 3104, 3106, 3108, 3112, 3116, 3117, 3132, 3149
Zero-point energy: 12.314 eV
Entropy at 298.15 K (vibrations below 60 cm^-1 counted as 60): 675.8 J/(mol K)
Rotational constants (GHz): 0.576, 0.133, 0.120

CSCSC[C@@H](CF)[C@@H]1CSCN1, C8H16FNS3:

Harmonic vibrations (cm^-1): 15, 27, 44, 64, 71, 92, 118, 143, 164, 166, 210, 219, 252, 272, 302, 348, 392, 486, 494, 560, 636, 671, 694, 727, 766, 774, 784, 834, 856, 860, 894, 931, 940, 979, 979, 993, 1018, 1056, 1072, 1121, 1136, 1140, 1153, 1178, 1194, 1210, 1233, 1242, 1276, 1289, 1293, 1333, 1354, 1358, 1371, 1407, 1424, 1432, 1472, 1484, 1492, 1496, 1496, 1507, 1522, 2997, 3040, 3044, 3051, 3053, 3057, 3071, 3081, 3119, 3121, 3126, 3133, 3133, 3150, 3151, 3480
Zero-point energy: 6.529 eV
Entropy at 298.15 K (vibrations below 60 cm^-1 counted as 60): 539.3 J/(mol K)
Rotational constants (GHz): 0.880, 0.246, 0.207

CSCSC[C@@H](CF)[C@H]1CSCN1, C8H16FNS3:

Harmonic vibrations (cm^-1): 7, 32, 43, 56, 65, 96, 123, 140, 165, 167, 210, 244, 247, 289, 306, 354, 386, 461, 508, 518, 582, 668, 695, 723, 762, 774, 783, 794, 818, 846, 864, 925, 961, 979, 992, 1006, 1042, 1057, 1070, 1120, 1134, 1156, 1169, 1174, 1194, 1224, 1235, 1252, 1288, 1294, 1297, 1334, 1342, 1355, 1360, 1404, 1434, 1443, 1461, 1471, 1486, 1493, 1498, 1506, 1512, 3004, 3033, 3045, 3049, 3057, 3060, 3061, 3074, 3107, 3119, 3119, 3121, 3136, 3147, 3152, 3512
Zero-point energy: 6.521 eV
Entropy at 298.15 K (vibrations below 60 cm^-1 counted as 60): 538.9 J/(mol K)
Rotational constants (GHz): 0.718, 0.320, 0.244

CSCSCOC(=O)c1cc(Oc2[nH]cc3c2CO[C@@H](O)C3)n[nH]1, C14H17N3O5S2:

Harmonic vibrations (cm^-1): 7, 17, 21, 26, 43, 60, 69, 77, 102, 108, 126, 144, 162, 172, 181, 191, 221, 256, 280, 296, 316, 327, 341, 355, 365, 377, 405, 417, 471, 503, 511, 527, 549, 565, 631, 642, 650, 660, 665, 692, 716, 717, 722, 750, 758, 771, 776, 784, 798, 825, 832, 838, 896, 927, 944, 967, 979, 1002, 1004, 1013, 1035, 1037, 1065, 1088, 1112, 1143, 1147, 1189, 1209, 1213, 1223, 1227, 1240, 1252, 1269, 1290, 1292, 1323, 1344, 1355, 1366, 1373, 1379, 1411, 1429, 1432, 1438, 1443, 1466, 1474, 1483, 1493, 1505, 1516, 1525, 1546, 1584, 1610, 1662, 1771, 3015, 3044, 3049, 3070, 3084, 3095, 3099, 3122, 3134, 3151, 3160, 3171, 3270, 3295, 3634, 3673, 3789
Zero-point energy: 8.577 eV
Entropy at 298.15 K (vibrations below 60 cm^-1 counted as 60): 681.4 J/(mol K)
Rotational constants (GHz): 0.862, 0.053, 0.051